Geometry, calculated (isolated molecules, Å, at the energy minimum):

38
C14H21NO2
H 0.335 0.745 3.548
C -0.549 -0.029 -1.307
C 0.302 1.568 -3.016
C 1.987 0.018 0.059
C 1.315 -0.614 2.220
H 0.267 -0.945 4.032
C -1.910 0.732 2.206
H 1.181 1.972 -3.514
H 1.353 1.908 -0.658
H -1.331 -0.303 -2.016
C -1.161 -0.397 2.530
O 2.735 -0.928 0.014
C 0.691 0.434 -2.070
H -1.104 -2.542 2.455
C -2.898 -1.781 1.564
C -3.637 -0.646 1.243
C -3.141 0.611 1.568
H -0.938 0.756 -0.658
H -3.279 -2.762 1.320
H -0.348 -0.904 -0.686
N 2.996 1.305 -1.781
H 2.085 -0.409 -3.508
H 2.292 -0.540 2.696
H 0.479 -1.129 -3.532
H -0.190 2.374 -2.470
H 1.603 -1.539 -2.232
C 1.755 0.989 -1.085
H -3.708 1.497 1.323
H -1.522 1.713 2.448
H -0.393 1.201 -3.773
H 3.576 1.891 -1.196
O 1.249 0.327 1.137
H -4.591 -0.742 0.746
H 3.517 0.448 -1.927
C 0.192 -0.270 3.177
H 1.207 -1.621 1.818
C 1.257 -0.732 -2.879
C -1.671 -1.654 2.205

Structure: CC(C)(C)[C@H](N)C(=O)OCCc1ccccc1

25
C7H14ClNO2
C -2.900 0.388 -1.786
H 2.385 1.513 0.432
H -0.593 1.790 0.272
C -0.000 -0.985 0.020
C 0.761 0.145 0.763
H -1.054 0.880 1.711
H -2.632 0.005 -2.763
H 0.393 -2.859 -0.673
H 0.314 1.994 1.768
C 1.358 -0.455 2.034
O -0.387 -0.230 -2.244
O -2.102 -0.183 -0.782
H 0.572 -0.818 2.698
Cl -2.701 2.154 -1.844
H 1.926 0.306 2.569
H 2.623 -0.051 -0.339
C -0.808 -0.427 -1.137
C -0.205 1.265 1.145
N 0.912 -2.026 -0.429
H 1.376 -1.721 -1.276
H -0.704 -1.421 0.731
H 2.020 -1.285 1.796
C 1.880 0.712 -0.107
H -3.929 0.187 -1.518
H 1.497 1.122 -1.041

Structure: CC(C)(C)[C@H](N)C(=O)OCCl

26
C7H15NO2S
S -1.262 -3.977 1.648
H -1.442 0.636 0.681
C -1.098 -3.111 0.081
H 0.006 3.100 0.369
H -1.295 0.369 -1.856
H -0.028 -3.696 2.077
C 1.776 1.138 -0.468
H -1.921 -3.435 -0.547
O -1.240 -1.692 0.183
H 0.202 -0.568 -1.883
H 0.134 1.000 -2.681
C -0.366 0.458 0.708
N 0.166 1.024 1.940
H 1.079 0.624 2.121
H -0.144 -3.350 -0.378
C -0.248 2.592 -0.559
O 0.854 -1.610 0.993
H 2.133 1.708 0.389
H -0.421 0.761 2.721
C -0.208 0.441 -1.810
H 2.181 1.603 -1.367
H -1.331 2.626 -0.689
C -0.157 -1.045 0.654
H 0.209 3.130 -1.390
C 0.250 1.149 -0.536
H 2.170 0.124 -0.401

Structure: CC(C)(C)[C@H](N)C(=O)OCS

27
C7H14N2O4
H -1.187 1.875 -2.193
O 3.506 -0.213 3.708
C 0.403 0.124 -0.785
C -1.666 -1.327 -0.994
O 1.062 0.738 1.430
C -1.791 0.843 0.231
H 1.059 -0.486 3.101
H -1.390 -1.894 -0.105
H 0.955 -1.660 -1.582
H -1.381 1.848 0.345
H -2.560 0.787 -2.413
O 3.577 0.071 1.553
N 3.011 0.053 2.627
C 1.537 0.394 2.684
N 1.047 -0.678 -1.812
H 0.731 1.158 -0.898
H -1.292 -1.849 -1.873
C -1.140 0.106 -0.939
H -2.862 0.932 0.054
H -0.977 0.360 -3.082
H -1.656 0.311 1.173
H -2.755 -1.308 -1.059
H 1.459 1.257 3.334
C 0.817 -0.327 0.601
O 0.937 -1.462 0.968
C -1.484 0.826 -2.240
H 2.039 -0.481 -1.833

Structure: CC(C)(C)[C@H](N)C(=O)OC[N+](=O)[O-]

35
C13H19NO2
H -2.549 -2.481 3.025
H -2.156 1.407 -0.080
C 1.276 1.731 -0.495
C 0.401 -2.083 1.391
C -1.803 -2.581 2.248
H -0.447 3.808 0.064
C -2.081 -3.328 1.107
H -1.539 1.337 -2.502
H 2.224 1.573 -2.278
C -0.477 1.262 -2.267
H 1.429 2.313 0.414
H 0.073 1.794 -3.043
H -1.577 3.509 -1.259
C 1.704 -1.353 1.525
H 2.027 -1.309 2.562
H -0.896 1.542 1.151
C -1.111 1.188 0.142
C 1.611 0.284 -0.174
O 1.547 0.034 1.144
H 2.479 -1.803 0.910
C -0.567 -1.964 2.389
C -0.548 3.365 -0.928
H -0.991 0.104 0.134
H 0.118 3.889 -1.610
C -0.218 1.874 -0.891
H 0.863 -2.913 -0.527
H 3.078 2.392 -1.173
H -3.043 -3.808 0.995
C -1.118 -3.457 0.112
C 0.119 -2.835 0.252
H -0.350 -1.380 3.274
H -1.330 -4.038 -0.774
H -0.196 0.210 -2.297
N 2.143 2.261 -1.538
O 1.902 -0.545 -1.002

Structure: CC(C)(C)[C@H](N)C(=O)OCc1ccccc1

25
C7H14BrNO2
O -0.542 0.276 1.044
H 2.714 -2.051 0.637
Br -1.869 2.746 -0.741
H 0.078 -1.186 -1.894
H -2.118 2.066 1.640
C -1.762 0.242 0.515
C 0.305 -0.873 0.822
C 0.699 -0.342 -1.594
H 0.073 0.550 -1.570
H 3.022 -1.698 -1.063
H -0.320 -1.720 0.547
C 1.358 -0.596 -0.241
H -4.181 0.703 0.082
C 2.237 -1.842 -0.321
H 1.654 -2.717 -0.613
C 2.201 0.611 0.163
H 2.974 0.795 -0.583
H 0.777 -1.059 1.785
O -2.255 -0.673 -0.091
H 1.586 1.506 0.244
N -3.870 1.317 0.821
H 1.465 -0.190 -2.355
C -2.497 1.537 0.777
H 2.691 0.441 1.123
H -4.418 2.160 0.868

Structure: CC(C)(C)COC(=O)[C@H](N)Br